Proton affinities, calculated (isolated molecules, 298.15 K, machine-learned potential, ±0.5 kcal/mol)

**N#Cc1ccc(CN)nc1**

ion formed	atom	proton affinity (kcal/mol)
N#Cc1ccc(CN)[nH+]c1	N	221.8
N#Cc1ccc(C[NH3+])nc1	N	218.9
[NH+]#Cc1ccc(CN)nc1	N	193.8

**N#Cc1ccc(CO)cn1**

ion formed	atom	proton affinity (kcal/mol)
N#Cc1ccc(CO)c[nH+]1	N	213.7
[NH+]#Cc1ccc(CO)cn1	N	194.8
N#Cc1ccc(C[OH2+])cn1	O	177.3

**N#Cc1ccc(CO)nc1**

ion formed	atom	proton affinity (kcal/mol)
N#Cc1ccc(CO)[nH+]c1	N	215.8
[NH+]#Cc1ccc(CO)nc1	N	191.6

**N#Cc1ccc(Cl)cn1**

ion formed	atom	proton affinity (kcal/mol)
N#Cc1ccc(Cl)c[nH+]1	N	203.5
[NH+]#Cc1ccc(Cl)cn1	N	189.2

**N#Cc1ccc(F)nc1**

ion formed	atom	proton affinity (kcal/mol)
N#Cc1ccc(F)[nH+]c1	N	198.3
[NH+]#Cc1ccc(F)nc1	N	186.4

**N#Cc1ccc(N)nc1**

ion formed	atom	proton affinity (kcal/mol)
N#Cc1ccc(N)[nH+]c1	N	213.5
[NH+]#Cc1ccc(N)nc1	N	200.3
N#Cc1ccc([NH3+])nc1	N	196.3

**N#Cc1ccc(O)nc1**

ion formed	atom	proton affinity (kcal/mol)
N#Cc1ccc(O)[nH+]c1	N	205.1
[NH+]#Cc1ccc(O)nc1	N	192.7
N#Cc1ccc([OH2+])nc1	O	164.3

**N#Cc1ccc(S)cn1**

ion formed	atom	proton affinity (kcal/mol)
N#Cc1ccc(S)c[nH+]1	N	207.9
[NH+]#Cc1ccc(S)cn1	N	193.5
N#Cc1ccc([SH2+])cn1	S	172.4